**Computed reaction energies (isolated molecules, 298.15 K, machine-learned potential, ±3 kJ/mol)**

reaction: ΔH (kJ/mol); Gibbs energy of reaction (kJ/mol); log10 K
- N#Cc1ccc(C(CO)OP(=O)(O)O)cc1 ⇌ C=C(OP(=O)(O)O)c1ccc(C#N)cc1 + O: 41; -11; 1.9
- N#Cc1ccc(C(CO)OP(=O)(O)O)cc1 + ClCl ⇌ N#Cc1ccc(C(OP(=O)(O)O)C(O)Cl)cc1 + Cl: -131; -128; 22.4
- N#Cc1ccc(C(O)COP(=O)(O)O)cc1 + ClCl ⇌ N#Cc1ccc(C(O)COP(=O)(O)O)cc1Cl + Cl: -115; -115; 20.2
- N#Cc1ccc(C(O)COP(=O)(O)O)cc1 ⇌ N#Cc1ccc(C=COP(=O)(O)O)cc1 + O: 46; -8; 1.4
- NC(=O)C(O)COP(=O)(O)O ⇌ NC(=O)C(=O)COP(=O)(O)O + [H][H]: 91; 51; -9.0
- NC(=O)C(O)COP(=O)(O)O + ClCl ⇌ NC(=O)C(O)C(Cl)OP(=O)(O)O + Cl: -124; -120; 21.1
- NC(CO)OP(=O)(O)O + C ⇌ CC(N)OP(=O)(O)O + CO: 43; 26; -4.5
- NC(CO)OP(=O)(O)O + ClCl ⇌ NC(OP(=O)(O)O)C(O)Cl + Cl: -126; -130; 22.7